Bond dissociation enthalpy by substituent, computed (isolated molecules, 298.15 K, ±0.4 kcal/mol)

substituent	molecule	product	bond dissociation enthalpy (kcal/mol)
vinyl	C=CC(C)N	C=C[CH]C + [NH2]	71.5
isopropenyl	C=C(C)C(C)N	C=C(C)[CH]C + [NH2]	73.0
4-nitrophenyl	CC(N)c1ccc([N+](=O)[O-])cc1	C[CH]c1ccc([N+](=O)[O-])cc1 + [NH2]	73.7
4-aminophenyl	CC(N)c1ccc(N)cc1	C[CH]c1ccc(N)cc1 + [NH2]	73.8
4-methoxyphenyl	COc1ccc(C(C)N)cc1	C[CH]c1ccc(OC)cc1 + [NH2]	74.2
4-methylphenyl	Cc1ccc(C(C)N)cc1	C[CH]c1ccc(C)cc1 + [NH2]	74.2
4-(trifluoromethyl)phenyl	CC(N)c1ccc(C(F)(F)F)cc1	C[CH]c1ccc(C(F)(F)F)cc1 + [NH2]	74.3
4-pyridyl	CC(N)c1ccncc1	C[CH]c1ccncc1 + [NH2]	75.0
formyl	CC(N)C=O	C[CH]C=O + [NH2]	76.5
cyano	CC(N)C#N	C[CH]C#N + [NH2]	77.7
carbamoyl	CC(N)C(N)=O	C[CH]C(N)=O + [NH2]	82.2
tert-butyl	CC(N)C(C)(C)C	C[CH]C(C)(C)C + [NH2]	85.4
cyclobutyl	CC(N)C1CCC1	C[CH]C1CCC1 + [NH2]	86.0
methoxy	COC(C)N	C[CH]OC + [NH2]	87.4
benzyl	CC(N)Cc1ccccc1	C[CH]Cc1ccccc1 + [NH2]	87.5
2-oxopropyl	CC(=O)CC(C)N	C[CH]CC(C)=O + [NH2]	87.6
aminomethyl	CC(N)CN	C[CH]CN + [NH2]	87.8
methoxymethyl	COCC(C)N	C[CH]COC + [NH2]	87.9
trifluoromethyl	CC(N)C(F)(F)F	C[CH]C(F)(F)F + [NH2]	88.3
chloro	CC(N)Cl	C[CH]Cl + [NH2]	89.3